**Conformers, calculated (isolated molecules, atoms numbered as in the SMILES, hydrogens last, machine-learned potential, ±0.1 kcal/mol)**

**CSc1cncnc1CNc1ccc2cnnnc2c1**

| conformer | shape | ΔE (kcal/mol) |
| --- | --- | --- |
| 1 | C1-S2-C3-C4 54°; N7-C8-C9-N10 -51°; C8-C9-N10-C11 -63°; C9-N10-C11-C12 163° | 0.00 |
| 2 | C1-S2-C3-C4 94°; N7-C8-C9-N10 -9°; C8-C9-N10-C11 174°; C9-N10-C11-C12 -173° | 1.16 |
| 3 | C1-S2-C3-C4 0°; N7-C8-C9-N10 6°; C8-C9-N10-C11 -167°; C9-N10-C11-C12 -13° | 1.66 |
| 4 | C1-S2-C3-C4 -78°; N7-C8-C9-N10 122°; C8-C9-N10-C11 -62°; C9-N10-C11-C12 169° | 2.12 |

**C[Si](C)(C)[C@H]1CCCC[C@H]1Sc1nccnn1**

| conformer | shape | ΔE (kcal/mol) |
| --- | --- | --- |
| 1 | C1-Si2-C5-C6 79°; C9-C10-S11-C12 -81°; C10-S11-C12-N13 180°; Si2 on C5 equatorial; S11 on C10 axial | 0.00 |
| 2 | C1-Si2-C5-C6 76°; C9-C10-S11-C12 -79°; C10-S11-C12-N13 179°; Si2 on C5 equatorial; S11 on C10 axial | 0.01 |
| 3 | C1-Si2-C5-C6 -39°; C9-C10-S11-C12 -81°; C10-S11-C12-N13 0°; Si2 on C5 equatorial; S11 on C10 axial | 0.59 |
| 4 | C1-Si2-C5-C6 -42°; C9-C10-S11-C12 -79°; C10-S11-C12-N13 -2°; Si2 on C5 equatorial; S11 on C10 axial | 0.60 |

**C[Si](C)(C)[C@H]1CCCC[C@@H]1Sc1nccnn1**

| conformer | shape | ΔE (kcal/mol) |
| --- | --- | --- |
| 1 | C1-Si2-C5-C6 33°; C9-C10-S11-C12 77°; C10-S11-C12-N13 -177°; Si2 on C5 equatorial; S11 on C10 equatorial | 0.00 |
| 2 | C1-Si2-C5-C6 151°; C9-C10-S11-C12 78°; C10-S11-C12-N13 4°; Si2 on C5 equatorial; S11 on C10 equatorial | 0.63 |
| 3 | C1-Si2-C5-C6 173°; C9-C10-S11-C12 161°; C10-S11-C12-N13 180°; Si2 on C5 axial; S11 on C10 axial | 0.93 |
| 4 | C1-Si2-C5-C6 165°; C9-C10-S11-C12 162°; C10-S11-C12-N13 178°; Si2 on C5 axial; S11 on C10 axial | 0.95 |

**CC(=O)N[C@H]1C[C@H](O)[C@H]2OCCC[C@@H]21**

| conformer | shape | ΔE (kcal/mol) |
| --- | --- | --- |
| 1 | C1-C2-N4-C5 179°; C2-N4-C5-C6 152°; C6-C7-O8-H23 -178°; C7 on C9 equatorial; C5 on C14 equatorial | 0.00 |
| 2 | C1-C2-N4-C5 -179°; C2-N4-C5-C6 89°; C6-C7-O8-H23 -178°; C7 on C9 equatorial; C5 on C14 equatorial | 0.61 |
| 3 | C1-C2-N4-C5 -174°; C2-N4-C5-C6 84°; C6-C7-O8-H23 -179°; C7 on C9 equatorial; C5 on C14 equatorial | 0.62 |
| 4 | C1-C2-N4-C5 178°; C2-N4-C5-C6 -57°; C6-C7-O8-H23 -179°; C7 on C9 equatorial; C5 on C14 equatorial | 0.63 |

**CC(=O)N[C@H]1C[C@H](O)[C@@H]2OCCC[C@H]21**

| conformer | shape | ΔE (kcal/mol) |
| --- | --- | --- |
| 1 | C1-C2-N4-C5 -178°; C2-N4-C5-C6 158°; C6-C7-O8-H23 -155°; C7 on C9 equatorial; C5 on C14 equatorial; hydrogen bond O8-H···O10 2.24 Å | 0.00 |
| 2 | C1-C2-N4-C5 180°; C2-N4-C5-C6 -58°; C6-C7-O8-H23 -157°; C7 on C9 equatorial; C5 on C14 equatorial | 0.50 |
| 3 | C1-C2-N4-C5 176°; C2-N4-C5-C6 75°; C6-C7-O8-H23 -159°; C7 on C9 equatorial; C5 on C14 equatorial; hydrogen bond O8-H···O10 2.25 Å | 1.15 |
| 4 | C1-C2-N4-C5 -12°; C2-N4-C5-C6 153°; C6-C7-O8-H23 -159°; C7 on C9 equatorial; C5 on C14 equatorial; hydrogen bond O8-H···O10 2.28 Å | 2.51 |

**CC[C@H](CF)c1csc(CO)c1**

| conformer | shape | ΔE (kcal/mol) |
| --- | --- | --- |
| 1 | C1-C2-C3-C4 -175°; C2-C3-C4-F5 60°; C2-C3-C6-C7 -126°; S8-C9-C10-O11 -60°; C9-C10-O11-H24 -52° | 0.00 |
| 2 | C1-C2-C3-C4 -176°; C2-C3-C4-F5 61°; C2-C3-C6-C7 -121°; S8-C9-C10-O11 116°; C9-C10-O11-H24 -52° | 0.62 |
| 3 | C1-C2-C3-C4 -174°; C2-C3-C4-F5 -60°; C2-C3-C6-C7 66°; S8-C9-C10-O11 -61°; C9-C10-O11-H24 -49° | 0.81 |
| 4 | C1-C2-C3-C4 -56°; C2-C3-C4-F5 -54°; C2-C3-C6-C7 -113°; S8-C9-C10-O11 -90°; C9-C10-O11-H24 51° | 1.59 |
| 5 | C1-C2-C3-C4 -58°; C2-C3-C4-F5 -55°; C2-C3-C6-C7 78°; S8-C9-C10-O11 -91°; C9-C10-O11-H24 52° | 1.74 |